## Electron affinities of radicals (calculated, gas phase, 298.15 K, machine-learned potential, ±2 kJ/mol)

| radical | anion | electron affinity (kJ/mol) |
| --- | --- | --- |
| [O]c1nc(Br)cs1 | [O-]c1nc(Br)cs1 | 289 |
| [NH]CN1CCN(CN)CC1 | [NH-]CN1CCN(CN)CC1 | 111 |
| COC(=O)[CH]C(C)CCO | COC(=O)[CH-]C(C)CCO | 197 |
| COC(=O)CC(C)CC[O] | COC(=O)CC(C)CC[O-] | 198 |